**Calculated enthalpies of isomers (isolated molecules, 298.15 K)**

**C11H18OSi (±0.6 kcal/mol)**

isomer	relative enthalpy (kcal/mol)
C[Si](C)(C)C[C@H](O)c1ccccc1	0.0
C[Si](C)(C)c1cccc(CCO)c1	1.2
C=CO[C@H](C#CC)/C=C/[Si](C)(C)C	75.4

**C12H15Cl (±0.2 kcal/mol)**

isomer	relative enthalpy (kcal/mol)
CC(C)[C@H]1C[C@@H]1c1ccc(Cl)cc1	0.0
CC(C)[C@H]1C[C@H]1c1ccc(Cl)cc1	0.3

**C7H15NS (±0.19 kcal/mol)**

isomer	relative enthalpy (kcal/mol)
CSC/C=N/CC(C)C	0.0
CSC/C=N\CC(C)C	3.6

**C6H12OS (±0.4 kcal/mol)**

isomer	relative enthalpy (kcal/mol)
CC(=O)C(C)(C)CS	0.0
CS[C@H]1O[C@@H]1C(C)C	28.7
C=C[C@H](CC)[S@](C)=O	32.2

**C15H19FN6O2 (±0.3 kcal/mol)**

isomer	relative enthalpy (kcal/mol)
CC(C)[C@H]1C[C@@H](OC(=O)c2nnc3nc(F)cnc3n2)CCN1C	0.0
CC(C)[C@H]1C[C@H](OC(=O)c2nnc3nc(F)cnc3n2)CCN1C	1.5

**C7H8N2 (±0.4 kcal/mol)**

isomer	relative enthalpy (kcal/mol)
CCc1ccc(C#N)[nH]1	0.0
C=C(C)c1ncccn1	6.4
C=C(C)c1ccncn1	6.9
C=CCc1ncccn1	11.4
C=CCc1ccncn1	11.6
C#Cc1cc(CC)n[nH]1	41.9

**C12H22N2O4S2 (±0.3 kcal/mol)**

isomer	relative enthalpy (kcal/mol)
NS(=O)(=O)[C@H](O[C@H]1CCS1)[C@]12CCC[C@H]1CN(CO)C2	0.0
NS(=O)(=O)[C@H](O[C@H]1CCS1)[C@@]12CCC[C@@H]1CN(CO)C2	0.1
NS(=O)(=O)[C@H](O[C@H]1CCS1)[C@]12CCC[C@@H]1CN(CO)C2	15.1
NS(=O)(=O)[C@H](O[C@H]1CCS1)[C@@]12CCC[C@H]1CN(CO)C2	15.1

**C10H18ClNO2S (±0.2 kcal/mol)**

isomer	relative enthalpy (kcal/mol)
CC(=O)[C@H]1[C@H](Cl)C[C@]1(S)NOC(C)(C)C	0.0
CC(=O)[C@H]1[C@H](Cl)C[C@@]1(S)NOC(C)(C)C	0.1
CC(=O)[C@H]1[C@@H](Cl)C[C@@]1(S)NOC(C)(C)C	2.7
CC(=O)[C@H]1[C@@H](Cl)C[C@]1(S)NOC(C)(C)C	3.5